**Vibrations (computed, gas phase, harmonic)**

CC(C)(C)C1=CCC[C@@H]1CF, C10H17F

Harmonic vibrations (cm^-1): 67, 89, 133, 153, 198, 226, 238, 264, 299, 305, 321, 338, 365, 387, 432, 520, 552, 612, 665, 808, 829, 850, 863, 938, 946, 952, 960, 963, 986, 1034, 1047, 1050, 1058, 1097, 1125, 1140, 1199, 1232, 1242, 1244, 1274, 1281, 1307, 1323, 1336, 1354, 1375, 1399, 1400, 1421, 1431, 1487, 1490, 1492, 1494, 1507, 1511, 1512, 1524, 1528, 1676, 3006, 3025, 3030, 3031, 3036, 3048, 3052, 3079, 3103, 3104, 3110, 3113, 3114, 3119, 3123, 3134, 3204
Zero-point energy: 660 kJ/mol
Entropy at 298.15 K (vibrations below 60 cm^-1 counted as 60): 439.4 J/(mol K)
Rotational constants (GHz): 1.436, 0.867, 0.629

CC(C)(C)C1=CCC[C@@H]1Cl, C9H15Cl

Harmonic vibrations (cm^-1): 35, 118, 154, 192, 230, 251, 291, 303, 310, 329, 337, 377, 386, 465, 564, 594, 663, 746, 815, 839, 871, 904, 939, 947, 956, 962, 977, 1040, 1047, 1054, 1060, 1104, 1169, 1231, 1240, 1244, 1252, 1284, 1300, 1331, 1337, 1366, 1398, 1403, 1429, 1479, 1486, 1489, 1494, 1497, 1510, 1511, 1526, 1675, 3028, 3030, 3035, 3039, 3050, 3093, 3104, 3107, 3109, 3111, 3113, 3125, 3130, 3130, 3207
Zero-point energy: 580 kJ/mol
Entropy at 298.15 K (vibrations below 60 cm^-1 counted as 60): 420.1 J/(mol K)
Rotational constants (GHz): 1.560, 0.927, 0.730

CC(C)(C)C1=CCC[C@@H]1OC(F)(F)F, C10H15F3O

Harmonic vibrations (cm^-1): 28, 44, 72, 108, 140, 184, 197, 234, 253, 284, 300, 305, 322, 339, 365, 384, 439, 456, 503, 566, 583, 629, 656, 689, 725, 816, 823, 856, 890, 920, 947, 956, 957, 963, 969, 1014, 1047, 1053, 1060, 1067, 1112, 1170, 1186, 1238, 1242, 1245, 1260, 1291, 1300, 1315, 1336, 1343, 1371, 1399, 1402, 1409, 1430, 1480, 1487, 1492, 1495, 1501, 1511, 1512, 1527, 1684, 3028, 3030, 3037, 3044, 3064, 3092, 3101, 3106, 3108, 3109, 3112, 3113, 3133, 3141, 3207
Zero-point energy: 630 kJ/mol
Entropy at 298.15 K (vibrations below 60 cm^-1 counted as 60): 488.4 J/(mol K)
Rotational constants (GHz): 1.001, 0.508, 0.402